# Enthalpies of homolysis (calculated, isolated molecules, 298.15 K, some bonds left out, ±2 kJ/mol)

## C#CN1CCC(CO)CC1

{"bond": "C-N", "radicals_formed": "[C]#C + OCC1CC[N]CC1", "enthalpy_of_homolysis_kj_per_mol": 482.9}
{"bond": "C-C", "radicals_formed": "C#CN1CC[CH]CC1 + [CH2]O", "enthalpy_of_homolysis_kj_per_mol": 361.5}
{"bond": "C-O", "radicals_formed": "C#CN1CCC([CH2])CC1 + [OH] (hydroxyl radical)", "enthalpy_of_homolysis_kj_per_mol": 394.9}
{"bond": "C-H", "radicals_formed": "[C]#CN1CCC(CO)CC1 + [H] (hydrogen atom)", "enthalpy_of_homolysis_kj_per_mol": 471.6}
{"bond": "C-H", "radicals_formed": "C#CN1[CH]CC(CO)CC1 + [H] (hydrogen atom)", "enthalpy_of_homolysis_kj_per_mol": 391.3}
{"bond": "C-H", "radicals_formed": "C#CN1C[CH]C(CO)CC1 + [H] (hydrogen atom)", "enthalpy_of_homolysis_kj_per_mol": 424.7}
{"bond": "C-H", "radicals_formed": "C#CN1CC[C](CO)CC1 + [H] (hydrogen atom)", "enthalpy_of_homolysis_kj_per_mol": 410.6}
{"bond": "C-H", "radicals_formed": "C#CN1CCC([CH]O)CC1 + [H] (hydrogen atom)", "enthalpy_of_homolysis_kj_per_mol": 398.7}
{"bond": "O-H", "radicals_formed": "C#CN1CCC(C[O])CC1 + [H] (hydrogen atom)", "enthalpy_of_homolysis_kj_per_mol": 438.8}

## CCCC(=O)C(=O)O

{"bond": "C-C", "radicals_formed": "[CH3] (methyl radical) + [CH2]CC(=O)C(=O)O", "enthalpy_of_homolysis_kj_per_mol": 375.4}
{"bond": "C-C", "radicals_formed": "[CH2]C (ethyl radical) + [CH2]C(=O)C(=O)O", "enthalpy_of_homolysis_kj_per_mol": 343.9}
{"bond": "C-C", "radicals_formed": "[CH2]CC + O=[C]C(=O)O", "enthalpy_of_homolysis_kj_per_mol": 370.0}
{"bond": "C-C", "radicals_formed": "CCC[C]=O + O=[C]O", "enthalpy_of_homolysis_kj_per_mol": 339.9}
{"bond": "C-O", "radicals_formed": "CCCC(=O)[C]=O + [OH] (hydroxyl radical)", "enthalpy_of_homolysis_kj_per_mol": 451.7}
{"bond": "C-H", "radicals_formed": "[CH2]CCC(=O)C(=O)O + [H] (hydrogen atom)", "enthalpy_of_homolysis_kj_per_mol": 425.5}
{"bond": "C-H", "radicals_formed": "C[CH]CC(=O)C(=O)O + [H] (hydrogen atom)", "enthalpy_of_homolysis_kj_per_mol": 412.0}
{"bond": "C-H", "radicals_formed": "CC[CH]C(=O)C(=O)O + [H] (hydrogen atom)", "enthalpy_of_homolysis_kj_per_mol": 374.5}

## CSC1CC(SC)C(=O)O1

{"bond": "C-S", "radicals_formed": "[CH3] (methyl radical) + CSC1CC([S])OC1=O", "enthalpy_of_homolysis_kj_per_mol": 308.1}
{"bond": "C-S", "radicals_formed": "C[S] + CSC1C[CH]OC1=O", "enthalpy_of_homolysis_kj_per_mol": 303.4}
{"bond": "C-S", "radicals_formed": "CSC1C[CH]C(=O)O1 + C[S]", "enthalpy_of_homolysis_kj_per_mol": 281.7}
{"bond": "C-S", "radicals_formed": "CSC1CC([S])C(=O)O1 + [CH3] (methyl radical)", "enthalpy_of_homolysis_kj_per_mol": 312.4}
{"bond": "C-H", "radicals_formed": "[CH2]SC1CC(SC)C(=O)O1 + [H] (hydrogen atom)", "enthalpy_of_homolysis_kj_per_mol": 399.9}
{"bond": "C-H", "radicals_formed": "CS[C]1CC(SC)C(=O)O1 + [H] (hydrogen atom)", "enthalpy_of_homolysis_kj_per_mol": 391.1}
{"bond": "C-H", "radicals_formed": "CSC1[CH]C(SC)C(=O)O1 + [H] (hydrogen atom)", "enthalpy_of_homolysis_kj_per_mol": 412.4}
{"bond": "C-H", "radicals_formed": "CS[C]1CC(SC)OC1=O + [H] (hydrogen atom)", "enthalpy_of_homolysis_kj_per_mol": 353.0}
{"bond": "C-H", "radicals_formed": "[CH2]SC1CC(SC)OC1=O + [H] (hydrogen atom)", "enthalpy_of_homolysis_kj_per_mol": 398.4}

## O=C(C=CF)OCOC(F)(F)F

{"bond": "C-C", "radicals_formed": "O=[C]OCOC(F)(F)F + [CH]=CF", "enthalpy_of_homolysis_kj_per_mol": 457.2}
{"bond": "C-F", "radicals_formed": "[CH]=CC(=O)OCOC(F)(F)F + [F] (fluorine atom)", "enthalpy_of_homolysis_kj_per_mol": 522.8}
{"bond": "C-O", "radicals_formed": "O=[C]C=CF + [O]COC(F)(F)F", "enthalpy_of_homolysis_kj_per_mol": 401.1}
{"bond": "C-O", "radicals_formed": "[O]C(=O)C=CF + [CH2]OC(F)(F)F", "enthalpy_of_homolysis_kj_per_mol": 383.0}
{"bond": "C-O", "radicals_formed": "[CH2]OC(=O)C=CF + [O]C(F)(F)F", "enthalpy_of_homolysis_kj_per_mol": 411.5}
{"bond": "C-O", "radicals_formed": "[O]COC(=O)C=CF + F[C](F)F", "enthalpy_of_homolysis_kj_per_mol": 421.2}
{"bond": "C-F", "radicals_formed": "O=C(C=CF)OCO[C](F)F + [F] (fluorine atom)", "enthalpy_of_homolysis_kj_per_mol": 540.4}
{"bond": "C-H", "radicals_formed": "O=C([C]=CF)OCOC(F)(F)F + [H] (hydrogen atom)", "enthalpy_of_homolysis_kj_per_mol": 487.0}
{"bond": "C-H", "radicals_formed": "O=C(C=[C]F)OCOC(F)(F)F + [H] (hydrogen atom)", "enthalpy_of_homolysis_kj_per_mol": 479.7}
{"bond": "C-H", "radicals_formed": "O=C(C=CF)O[CH]OC(F)(F)F + [H] (hydrogen atom)", "enthalpy_of_homolysis_kj_per_mol": 423.6}

## Nc1cccc(C(=O)NCc2ccccc2)c1

{"bond": "C-N", "radicals_formed": "[NH2] (amino radical) + O=C(NCc1ccccc1)c1c[c]ccc1", "enthalpy_of_homolysis_kj_per_mol": 438.4}
{"bond": "C-C", "radicals_formed": "Nc1c[c]ccc1 + O=[C]NCc1ccccc1", "enthalpy_of_homolysis_kj_per_mol": 425.8}
{"bond": "C-N", "radicals_formed": "Nc1cccc([C]=O)c1 + [NH]Cc1ccccc1", "enthalpy_of_homolysis_kj_per_mol": 405.3}
{"bond": "C-N", "radicals_formed": "[NH]C(=O)c1cccc(N)c1 + [CH2]c1ccccc1 (benzyl radical)", "enthalpy_of_homolysis_kj_per_mol": 344.6}
{"bond": "C-C", "radicals_formed": "[CH2]NC(=O)c1cccc(N)c1 + [c]1ccccc1 (phenyl radical)", "enthalpy_of_homolysis_kj_per_mol": 400.5}
{"bond": "N-H", "radicals_formed": "[NH]c1cccc(C(=O)NCc2ccccc2)c1 + [H] (hydrogen atom)", "enthalpy_of_homolysis_kj_per_mol": 382.9}
{"bond": "C-H", "radicals_formed": "Nc1[c]ccc(C(=O)NCc2ccccc2)c1 + [H] (hydrogen atom)", "enthalpy_of_homolysis_kj_per_mol": 474.3}
{"bond": "C-H", "radicals_formed": "Nc1c[c]cc(C(=O)NCc2ccccc2)c1 + [H] (hydrogen atom)", "enthalpy_of_homolysis_kj_per_mol": 471.2}
{"bond": "C-H", "radicals_formed": "Nc1cc[c]c(C(=O)NCc2ccccc2)c1 + [H] (hydrogen atom)", "enthalpy_of_homolysis_kj_per_mol": 468.0}
{"bond": "N-H", "radicals_formed": "Nc1cccc(C(=O)[N]Cc2ccccc2)c1 + [H] (hydrogen atom)", "enthalpy_of_homolysis_kj_per_mol": 446.1}
{"bond": "C-H", "radicals_formed": "Nc1cccc(C(=O)N[CH]c2ccccc2)c1 + [H] (hydrogen atom)", "enthalpy_of_homolysis_kj_per_mol": 342.5}
{"bond": "C-H", "radicals_formed": "Nc1cccc(C(=O)NCc2[c]cccc2)c1 + [H] (hydrogen atom)", "enthalpy_of_homolysis_kj_per_mol": 470.8}
{"bond": "C-H", "radicals_formed": "Nc1cccc(C(=O)NCc2c[c]ccc2)c1 + [H] (hydrogen atom)", "enthalpy_of_homolysis_kj_per_mol": 470.6}
{"bond": "C-H", "radicals_formed": "Nc1cccc(C(=O)NCc2cc[c]cc2)c1 + [H] (hydrogen atom)", "enthalpy_of_homolysis_kj_per_mol": 471.7}
{"bond": "C-H", "radicals_formed": "Nc1[c]c(C(=O)NCc2ccccc2)ccc1 + [H] (hydrogen atom)", "enthalpy_of_homolysis_kj_per_mol": 469.1}

## CS(=O)(=O)c1ccnc(C#N)c1

{"bond": "C-S", "radicals_formed": "[CH3] (methyl radical) + N#Cc1cc([S](=O)=O)ccn1", "enthalpy_of_homolysis_kj_per_mol": 304.8}
{"bond": "C-S", "radicals_formed": "C[S](=O)=O + N#Cc1c[c]ccn1", "enthalpy_of_homolysis_kj_per_mol": 331.0}
{"bond": "C-C", "radicals_formed": "CS(=O)(=O)c1c[c]ncc1 + [C]#N", "enthalpy_of_homolysis_kj_per_mol": 521.7}
{"bond": "C-H", "radicals_formed": "[CH2]S(=O)(=O)c1ccnc(C#N)c1 + [H] (hydrogen atom)", "enthalpy_of_homolysis_kj_per_mol": 437.5}
{"bond": "C-H", "radicals_formed": "CS(=O)(=O)c1[c]cnc(C#N)c1 + [H] (hydrogen atom)", "enthalpy_of_homolysis_kj_per_mol": 483.5}
{"bond": "C-H", "radicals_formed": "CS(=O)(=O)c1c[c]nc(C#N)c1 + [H] (hydrogen atom)", "enthalpy_of_homolysis_kj_per_mol": 455.5}
{"bond": "C-H", "radicals_formed": "CS(=O)(=O)c1[c]c(C#N)ncc1 + [H] (hydrogen atom)", "enthalpy_of_homolysis_kj_per_mol": 485.0}